Bond dissociation enthalpies of C=CCOC(=O)COC (computed, isolated molecules, 298.15 K, ±0.02 eV)

bond	radicals formed	bond dissociation enthalpy (eV)
C-C	vinyl radical, [CH]=C + [CH2]OC(=O)COC	4.317
C-O	allyl radical, [CH2]C=C + COCC([O])=O	3.249
C-O	C=CC[O] + COC[C]=O	4.296
C-C	C=CCO[C]=O + [CH2]OC	3.796
C-O	[CH2]C(=O)OCC=C + methoxy radical, C[O]	3.439
C-O	C=CCOC(=O)C[O] + methyl radical, [CH3]	3.690
C-H	[CH]=CCOC(=O)COC + hydrogen atom, [H]	4.829
C-H	C=[C]COC(=O)COC + hydrogen atom, [H]	4.759
C-H	C=C[CH]OC(=O)COC + hydrogen atom, [H]	3.617
C-H	C=CCOC(=O)[CH]OC + hydrogen atom, [H]	3.821
C-H	[CH2]OCC(=O)OCC=C + hydrogen atom, [H]	4.217